Proton affinities, calculated (isolated molecules, 298.15 K, machine-learned potential, ±0.6 kcal/mol)

CC(=O)n1nc(C(N)(CS)c2nnn[nH]2)c2c1NCC2

ion formed: atom, proton affinity (kcal/mol)
- CC(=O)n1[nH+]c(C(N)(CS)c2nnn[nH]2)c2c1NCC2: N, 228.1
- CC(=O)n1nc(C([NH3+])(CS)c2nnn[nH]2)c2c1NCC2: N, 221.3
- CC(=O)n1nc(C(N)(CS)c2[nH]nn[nH+]2)c2c1NCC2: N, 219.9
- CC(=O)n1nc(C(N)(CS)c2n[nH+]n[nH]2)c2c1NCC2: N, 217.5
- CC(=O)n1nc(C(N)(CS)c2nnn[nH]2)c2c1[NH2+]CC2: N, 213.3
- CC(=[OH+])n1nc(C(N)(CS)c2nnn[nH]2)c2c1NCC2: O, 203.8

FC(F)C(Br)Cc1ccncc1

- FC(F)C(Br)Cc1cc[nH+]cc1: N, 225.1